Computed positions (bohr) and forces (hartree/bohr, ±0.00018), one bond to hydrogen stretched or pressed. Atoms in the order of the SMILES, hydrogens last

molecule                           bond    relaxed length (bohr)  length (bohr)  force on H, away from its neighbour (hartree/bohr)  energy above the relaxed shape (hartree)
C=CCCC(C(=O)O)C(=O)O               C3–H16  2.065                  1.817          0.1214                                              0.0131
CS(=O)(=O)CO/C=C/C(N)=O            C5–H16  2.057                  2.674          -0.0885                                             0.0371
O=C(C[N+](=O)[O-])OCCCl            C3–H12  2.051                  1.888          0.0740                                              0.0055
COC(=O)/C=C(/C)c1ccc(C(F)(F)F)cc1  C1–H20  2.052                  2.257          -0.0518                                             0.0058

C=CCCC(C(=O)O)C(=O)O

atom x y z Fx Fy Fz
C1 -4.828 2.120 1.362 -0.0003 0.0000 -0.0006
C2 -3.328 0.467 2.526 0.0003 0.0020 -0.0013
C3 -2.350 -1.909 1.346 0.0305 0.0897 -0.0652
C4 0.534 -1.925 1.124 0.0007 0.0021 -0.0011
C5 1.532 0.197 -0.570 0.0006 -0.0005 0.0000
C6 0.786 -0.177 -3.305 0.0002 0.0008 0.0011
O7 0.021 -2.110 -4.211 -0.0003 -0.0010 -0.0006
O8 1.074 1.971 -4.631 0.0001 0.0002 0.0000
C9 4.382 0.313 -0.423 -0.0011 0.0005 0.0005
O10 5.822 -0.424 -2.014 0.0007 -0.0003 -0.0005
O11 5.145 1.306 1.794 0.0002 0.0000 -0.0001
H12 -5.469 3.820 2.291 -0.0003 0.0002 0.0002
H13 -5.467 1.795 -0.557 0.0003 0.0002 0.0006
H14 -2.721 0.854 4.447 0.0000 -0.0001 0.0003
H15 -3.194 -2.176 -0.514 0.0007 0.0018 -0.0009
H16 -2.835 -3.336 2.361 -0.0321 -0.0952 0.0681
H17 1.375 -1.700 2.994 -0.0003 -0.0001 -0.0002
H18 1.160 -3.730 0.356 -0.0001 -0.0002 0.0000
H19 0.791 2.013 0.067 0.0000 -0.0001 -0.0001
H20 0.663 1.571 -6.362 0.0000 0.0000 -0.0002
H21 6.970 1.255 1.776 0.0000 0.0000 0.0000

CS(=O)(=O)CO/C=C/C(N)=O

atom x y z Fx Fy Fz
C1 -5.709 -0.930 1.152 0.0003 -0.0001 -0.0002
S2 -3.617 1.626 0.731 -0.0045 -0.0004 0.0072
O3 -4.750 3.882 1.706 0.0002 0.0004 -0.0015
O4 -2.695 1.549 -1.814 0.0019 -0.0001 0.0003
C5 -1.074 0.901 2.866 -0.0278 -0.0026 0.0681
O6 -0.052 -1.516 2.536 -0.0053 0.0045 0.0031
C7 1.934 -1.805 0.929 0.0016 0.0009 0.0000
C8 2.815 -0.152 -0.755 -0.0001 -0.0001 0.0001
C9 5.046 -0.914 -2.269 0.0006 -0.0006 -0.0003
N10 5.664 0.749 -4.140 0.0002 -0.0004 0.0001
O11 6.261 -2.829 -1.876 -0.0005 0.0005 0.0000
H12 -6.344 -0.972 3.103 0.0002 0.0002 0.0000
H13 -7.286 -0.560 -0.112 -0.0002 -0.0002 -0.0003
H14 -4.752 -2.669 0.629 0.0000 0.0000 0.0000
H15 0.313 2.407 2.616 -0.0006 0.0004 0.0048
H16 -2.113 1.014 5.327 0.0343 -0.0029 -0.0815
H17 2.808 -3.634 1.160 0.0001 -0.0001 0.0002
H18 1.903 1.630 -1.140 -0.0001 0.0001 -0.0001
H19 6.990 0.188 -5.375 0.0002 0.0000 0.0000
H20 4.419 2.060 -4.700 -0.0003 0.0004 -0.0001

O=C(C[N+](=O)[O-])OCCCl

atom x y z Fx Fy Fz
O1 -0.188 2.085 1.728 -0.0002 0.0001 -0.0002
C2 0.806 0.856 0.108 0.0005 0.0000 0.0018
C3 2.287 1.912 -2.096 0.0351 0.0112 0.0599
N4 2.596 4.679 -1.739 0.0016 -0.0006 0.0015
O5 4.360 5.359 -0.423 0.0001 0.0005 0.0000
O6 1.052 6.048 -2.761 -0.0007 -0.0001 -0.0005
O7 0.772 -1.664 -0.062 0.0001 -0.0001 -0.0002
C8 -0.649 -2.936 1.870 -0.0001 -0.0004 0.0000
C9 -3.448 -2.873 1.339 0.0001 0.0002 0.0002
Cl10 -4.185 -4.474 -1.527 0.0000 0.0001 -0.0001
H11 4.152 1.069 -2.176 0.0006 0.0001 0.0010
H12 1.337 1.631 -3.703 -0.0370 -0.0110 -0.0631
H13 -0.282 -2.037 3.684 0.0001 0.0000 0.0001
H14 0.063 -4.860 1.868 -0.0001 0.0002 -0.0002
H15 -4.130 -0.947 1.173 0.0000 -0.0001 -0.0001
H16 -4.455 -3.825 2.853 0.0000 -0.0001 0.0001

COC(=O)/C=C(/C)c1ccc(C(F)(F)F)cc1

atom x y z Fx Fy Fz
C1 -2.935 7.917 2.091 -0.0178 -0.0053 -0.0422
O2 -3.035 5.548 3.386 -0.0003 0.0021 -0.0021
C3 -1.733 3.679 2.243 0.0009 -0.0005 -0.0008
O4 -0.587 3.973 0.295 -0.0003 -0.0002 0.0007
C5 -1.924 1.341 3.755 -0.0004 0.0009 0.0007
C6 -1.029 -0.925 3.061 0.0002 -0.0005 -0.0006
C7 -1.219 -3.149 4.808 -0.0001 0.0001 0.0002
C8 0.144 -1.461 0.569 0.0006 -0.0001 0.0001
C9 2.668 -2.212 0.436 0.0001 0.0000 0.0001
C10 3.767 -2.793 -1.873 -0.0006 0.0002 0.0004
C11 2.325 -2.669 -4.065 -0.0002 0.0000 -0.0002
C12 3.542 -3.243 -6.557 0.0000 0.0005 -0.0002
F13 1.848 -3.846 -8.330 -0.0001 -0.0001 0.0000
F14 5.172 -5.171 -6.386 0.0002 -0.0001 0.0001
F15 4.854 -1.261 -7.438 -0.0001 -0.0002 0.0001
C16 -0.199 -1.948 -3.955 0.0001 -0.0001 -0.0008
C17 -1.278 -1.347 -1.644 -0.0004 0.0002 0.0004
H18 -0.998 8.593 1.987 -0.0004 -0.0006 -0.0020
H19 -4.091 9.199 3.197 -0.0006 -0.0007 -0.0017
H20 -3.751 7.709 -0.003 0.0187 0.0051 0.0480
H21 -2.821 1.554 5.579 0.0000 -0.0001 -0.0002
H22 0.644 -3.975 5.118 0.0000 0.0001 0.0001
H23 -2.026 -2.619 6.622 0.0001 -0.0001 -0.0001
H24 -2.384 -4.619 3.954 0.0000 -0.0002 -0.0001
H25 3.790 -2.309 2.142 0.0000 0.0000 -0.0001
H26 5.727 -3.354 -1.969 0.0004 -0.0001 0.0000
H27 -1.311 -1.859 -5.664 0.0001 -0.0001 0.0002
H28 -3.234 -0.766 -1.551 0.0001 0.0000 -0.0001